## Calculated bond strengths (isolated molecules, 298.15 K, ±2 kJ/mol)

### N#Cc1ccccc1COc1ncccn1

bond: radicals formed; bond dissociation enthalpy (kJ/mol)
- C-O: [CH2]c1ccccc1C#N + [O]c1ncccn1; 287.9
- C-H: N#Cc1ccccc1[CH]Oc1ncccn1 + hydrogen atom ([H]); 353.7
- C-C: N#Cc1[c]cccc1 + [CH2]Oc1ncccn1; 433.5
- C-H: N#Cc1ccccc1COc1n[c]ccn1 + hydrogen atom ([H]); 446.8
- C-O: N#Cc1ccccc1C[O] + [c]1ncccn1; 448.3
- C-H: N#Cc1cc[c]cc1COc1ncccn1 + hydrogen atom ([H]); 472.6
- C-H: N#Cc1c[c]ccc1COc1ncccn1 + hydrogen atom ([H]); 475.1
- C-H: N#Cc1ccc[c]c1COc1ncccn1 + hydrogen atom ([H]); 477.4
- C-H: N#Cc1[c]cccc1COc1ncccn1 + hydrogen atom ([H]); 478.5
- C-H: N#Cc1ccccc1COc1nc[c]cn1 + hydrogen atom ([H]); 485.4
- C-C: [C]#N + [c]1ccccc1COc1ncccn1; 562.1

### C=CCCP(C)(C)=O

- C-C: allyl radical ([CH2]C=C) + [CH2]P(C)(C)=O; 313.1
- C-H: C=C[CH]CP(C)(C)=O + hydrogen atom ([H]); 350.3
- C-P: [CH2]CC=C + C[P](C)=O; 356.0
- C-P: C=CCC[P](C)=O + methyl radical ([CH3]); 362.0
- C-H: C=CC[CH]P(C)(C)=O + hydrogen atom ([H]); 413.2
- C-C: vinyl radical ([CH]=C) + [CH2]CP(C)(C)=O; 415.9
- C-H: [CH2]P(C)(=O)CCC=C + hydrogen atom ([H]); 430.3
- C-H: C=[C]CCP(C)(C)=O + hydrogen atom ([H]); 451.3
- C-H: [CH]=CCCP(C)(C)=O + hydrogen atom ([H]); 463.8

### C=Cc1coc(Cc2ccccc2)n1

- C-H: C=Cc1coc([CH]c2ccccc2)n1 + hydrogen atom ([H]); 334.5
- C-C: [CH2]c1nc(C=C)co1 + phenyl radical ([c]1ccccc1); 379.2
- C-C: C=Cc1co[c]n1 + benzyl radical ([CH2]c1ccccc1); 418.8
- C-H: C=[C]c1coc(Cc2ccccc2)n1 + hydrogen atom ([H]); 448.1
- C-H: C=Cc1coc(Cc2c[c]ccc2)n1 + hydrogen atom ([H]); 471.3
- C-H: C=Cc1coc(Cc2[c]cccc2)n1 + hydrogen atom ([H]); 471.9
- C-H: [CH]=Cc1coc(Cc2ccccc2)n1 + hydrogen atom ([H]); 472.1
- C-H: C=Cc1coc(Cc2cc[c]cc2)n1 + hydrogen atom ([H]); 472.4
- C-H: C=Cc1[c]oc(Cc2ccccc2)n1 + hydrogen atom ([H]); 506.6
- C-C: vinyl radical ([CH]=C) + [c]1coc(Cc2ccccc2)n1; 520.7

### CC(=O)c1ccc(C(=O)O)s1

- C-C: methyl radical ([CH3]) + O=[C]c1ccc(C(=O)O)s1; 359.0
- C-H: [CH2]C(=O)c1ccc(C(=O)O)s1 + hydrogen atom ([H]); 405.1
- C-C: acetyl radical (C[C]=O) + O=C(O)c1cc[c]s1; 430.0
- C-O: CC(=O)c1ccc([C]=O)s1 + hydroxyl radical ([OH]); 454.8
- C-C: CC(=O)c1cc[c]s1 + O=[C]O; 460.3
- O-H: CC(=O)c1ccc(C([O])=O)s1 + hydrogen atom ([H]); 463.8
- C-H: CC(=O)c1[c]cc(C(=O)O)s1 + hydrogen atom ([H]); 484.0
- C-H: CC(=O)c1c[c]c(C(=O)O)s1 + hydrogen atom ([H]); 489.3

### CSc1ccc(SC)[nH]1

- C-S: methyl radical ([CH3]) + CSc1ccc([S])[nH]1; 240.2
- N-H: CSC1=CC=C(SC)[N]1 + hydrogen atom ([H]); 345.5
- C-S: C[S] + CSc1cc[c][nH]1; 391.6
- C-H: [CH2]Sc1ccc(SC)[nH]1 + hydrogen atom ([H]); 397.3
- C-H: CSc1[c]cc(SC)[nH]1 + hydrogen atom ([H]); 499.8

### COC(=O)C1CC([N+](=O)[O-])C(=O)O1

- C-N: COC(=O)C1C[CH]C(=O)O1 + O=[N+][O-]; 213.6
- C-C: CO[C]=O + O=C1O[CH]CC1[N+](=O)[O-]; 375.1
- C-H: COC(=O)[C]1CC([N+](=O)[O-])C(=O)O1 + hydrogen atom ([H]); 381.7
- C-O: methyl radical ([CH3]) + [O]C(=O)C1CC([N+](=O)[O-])C(=O)O1; 383.3
- C-H: COC(=O)C1C[C]([N+](=O)[O-])C(=O)O1 + hydrogen atom ([H]); 408.3
- C-H: [CH2]OC(=O)C1CC([N+](=O)[O-])C(=O)O1 + hydrogen atom ([H]); 420.0
- C-H: COC(=O)C1[CH]C([N+](=O)[O-])C(=O)O1 + hydrogen atom ([H]); 420.9
- C-O: methoxy radical (C[O]) + O=[C]C1CC([N+](=O)[O-])C(=O)O1; 426.0

### CC=NC

- C-N: CC=[N] + methyl radical ([CH3]); 310.5
- C-H: [CH2]N=CC + hydrogen atom ([H]); 372.8
- C-C: methyl radical ([CH3]) + [CH]=NC; 379.4
- C-H: [CH2]C=NC + hydrogen atom ([H]); 380.5
- C-H: C[C]=NC + hydrogen atom ([H]); 404.9

### CC#CC=CC=Cc1ccccc1

- C-H: [CH2]C#CC=CC=Cc1ccccc1 + hydrogen atom ([H]); 357.1
- C-H: CC#CC=C[C]=Cc1ccccc1 + hydrogen atom ([H]); 412.8
- C-H: CC#CC=[C]C=Cc1ccccc1 + hydrogen atom ([H]); 422.2
- C-H: CC#C[C]=CC=Cc1ccccc1 + hydrogen atom ([H]); 426.3
- C-H: CC#CC=CC=[C]c1ccccc1 + hydrogen atom ([H]); 442.9
- C-H: CC#CC=CC=Cc1[c]cccc1 + hydrogen atom ([H]); 469.9
- C-H: CC#CC=CC=Cc1c[c]ccc1 + hydrogen atom ([H]); 472.2
- C-H: CC#CC=CC=Cc1cc[c]cc1 + hydrogen atom ([H]); 472.5
- C-C: [CH]=CC=CC#CC + phenyl radical ([c]1ccccc1); 494.9
- C-C: methyl radical ([CH3]) + [C]#CC=CC=Cc1ccccc1; 496.5
- C-C: [CH]=CC#CC + [CH]=Cc1ccccc1; 504.8
- C-C: [C]#CC + [CH]=CC=Cc1ccccc1; 585.7